Calculated reaction enthalpies from bond strengths (gas phase, 298.15 K, bond dissociation enthalpies in kJ/mol, machine-learned potential, ±2 kJ/mol)

CC(CC=O)CC1CC1 + N (ammonia) -> CC(N)CC=O + CC1CC1 (methylcyclopropane); broken C-C in CC(CC=O)CC1CC1 356.1, N-H in N (ammonia) 448.6; formed C-N in CC(N)CC=O 365.2, C-H in CC1CC1 (methylcyclopropane) 412.2; ΔH 804.7 - 777.4 = 27.3 kJ/mol

CC(CC=O)CCO + BrBr (bromine) -> CC(CBr)CC=O + OCBr; broken C-C in CC(CC=O)CCO 369.7, Br-Br in BrBr (bromine) 192.5; formed C-Br in CC(CBr)CC=O 302.8, C-Br in OCBr 287.5; ΔH 562.2 - 590.3 = -28.1 kJ/mol

CC(CC=O)C[N+](=O)[O-] + [H][H] (hydrogen) -> CC(C)CC=O + O=[NH+][O-]; broken C-N in CC(CC=O)C[N+](=O)[O-] 262.8, H-H in [H][H] (hydrogen) 435.4; formed C-H in CC(C)CC=O 425.9, N-H in O=[NH+][O-] 294.5; ΔH 698.2 - 720.4 = -22.2 kJ/mol

CC(CC=O)S(C)(=O)=O + [H][H] (hydrogen) -> CC=O (acetaldehyde) + CCS(C)(=O)=O; broken C-C in CC(CC=O)S(C)(=O)=O 349.0, H-H in [H][H] (hydrogen) 435.4; formed C-H in CC=O (acetaldehyde) 398.6, C-H in CCS(C)(=O)=O 420.3; ΔH 784.4 - 818.9 = -34.5 kJ/mol

CC(CC=O)[N+](=O)[O-] + OO (hydrogen peroxide) -> O=CCO + CC(O)[N+](=O)[O-]; broken C-C in CC(CC=O)[N+](=O)[O-] 331.1, O-O in OO (hydrogen peroxide) 209.5; formed C-O in O=CCO 369.5, C-O in CC(O)[N+](=O)[O-] 397.1; ΔH 540.6 - 766.6 = -226.0 kJ/mol

CC(CN)CC=O + BrBr (bromine) -> NBr + CC(CBr)CC=O; broken N-C in CC(CN)CC=O 362.7, Br-Br in BrBr (bromine) 192.5; formed N-Br in NBr 217.8, C-Br in CC(CBr)CC=O 302.8; ΔH 555.2 - 520.6 = 34.6 kJ/mol